Computed conformers (gas phase, atoms numbered as in the SMILES, hydrogens last, ±0.004 eV)

**NC[C@@H]1CC[C@@H](CO)[C@H](CN)C1**

conformer: shape | energy above the lowest (eV)
1: H13-N1-C2-C3 -171°; N1-C2-C3-C4 -63°; C5-C6-C7-O8 70°; C6-C7-O8-H25 -66°; C6-C9-C10-N11 -55°; C2 on C3 equatorial; C7 on C6 equatorial; C10 on C9 equatorial | 0.000
2: H13-N1-C2-C3 73°; N1-C2-C3-C4 -62°; C5-C6-C7-O8 -157°; C6-C7-O8-H25 -179°; C6-C9-C10-N11 -57°; C2 on C3 equatorial; C7 on C6 equatorial; C10 on C9 equatorial | 0.008
3: H13-N1-C2-C3 67°; N1-C2-C3-C4 -175°; C5-C6-C7-O8 67°; C6-C7-O8-H25 65°; C6-C9-C10-N11 173°; C2 on C3 equatorial; C7 on C6 equatorial; C10 on C9 equatorial | 0.020
4: H13-N1-C2-C3 -73°; N1-C2-C3-C4 -174°; C5-C6-C7-O8 65°; C6-C7-O8-H25 69°; C6-C9-C10-N11 -59°; C2 on C3 equatorial; C7 on C6 equatorial; C10 on C9 equatorial | 0.049
5: H13-N1-C2-C3 -172°; N1-C2-C3-C4 62°; C5-C6-C7-O8 67°; C6-C7-O8-H25 -175°; C6-C9-C10-N11 -59°; C2 on C3 equatorial; C7 on C6 equatorial; C10 on C9 equatorial | 0.050

**NC[C@@H]1CC[C@H](CO)[C@@H](CN)C1**

1: H13-N1-C2-C3 65°; N1-C2-C3-C4 -180°; C5-C6-C7-O8 -69°; C6-C7-O8-H25 -78°; C6-C9-C10-N11 -82°; hydrogen bond O8-H···N11 1.97 Å | 0.000
2: H13-N1-C2-C3 176°; N1-C2-C3-C4 -65°; C5-C6-C7-O8 165°; C6-C7-O8-H25 76°; C6-C9-C10-N11 -73°; hydrogen bond O8-H···N11 1.87 Å | 0.001
3: H13-N1-C2-C3 -69°; N1-C2-C3-C4 -63°; C5-C6-C7-O8 172°; C6-C7-O8-H25 178°; C6-C9-C10-N11 -65°; C2 on C3 equatorial; C7 on C6 axial; C10 on C9 axial | 0.026
4: H13-N1-C2-C3 -167°; N1-C2-C3-C4 64°; C5-C6-C7-O8 175°; C6-C7-O8-H25 -63°; C6-C9-C10-N11 -176°; C2 on C3 equatorial; C7 on C6 axial; C10 on C9 axial | 0.027
5: H13-N1-C2-C3 170°; N1-C2-C3-C4 -174°; C5-C6-C7-O8 63°; C6-C7-O8-H25 -65°; C6-C9-C10-N11 -61°; C2 on C3 equatorial; C7 on C6 axial; C10 on C9 axial | 0.037

**NC[C@@H]1CC[C@H](CO)[C@H](CN)C1**

1: H13-N1-C2-C3 55°; N1-C2-C3-C4 -175°; C5-C6-C7-O8 152°; C6-C7-O8-H25 21°; C6-C9-C10-N11 49°; C2 on C3 equatorial; C7 on C6 axial; C10 on C9 equatorial; hydrogen bond O8-H···N11 1.94 Å | 0.000
2: H13-N1-C2-C3 174°; N1-C2-C3-C4 -62°; C5-C6-C7-O8 152°; C6-C7-O8-H25 22°; C6-C9-C10-N11 50°; C2 on C3 equatorial; C7 on C6 axial; C10 on C9 equatorial; hydrogen bond O8-H···N11 1.94 Å | 0.000
3: H13-N1-C2-C3 -74°; N1-C2-C3-C4 62°; C5-C6-C7-O8 150°; C6-C7-O8-H25 25°; C6-C9-C10-N11 50°; C2 on C3 equatorial; C7 on C6 axial; C10 on C9 equatorial; hydrogen bond O8-H···N11 1.94 Å | 0.010
4: H13-N1-C2-C3 71°; N1-C2-C3-C4 -64°; C5-C6-C7-O8 -76°; C6-C7-O8-H25 -79°; C6-C9-C10-N11 -80°; C2 on C3 equatorial; C7 on C6 axial; C10 on C9 equatorial; hydrogen bond O8-H···N11 1.99 Å | 0.046
5: H13-N1-C2-C3 -57°; N1-C2-C3-C4 -62°; C5-C6-C7-O8 155°; C6-C7-O8-H25 179°; C6-C9-C10-N11 56°; C2 on C3 equatorial; C7 on C6 axial; C10 on C9 equatorial; hydrogen bond N11-H···O8 2.25 Å | 0.091

**NC[C@@H]1CC[C@@H](Cl)[C@@](O)(C=O)C1**

1: H13-N1-C2-C3 -73°; N1-C2-C3-C4 -63°; C6-C8-O9-H23 117°; C6-C8-C10-O11 -125°; C2 on C3 equatorial; Cl7 on C6 equatorial; O9 on C8 equatorial; C10 on C8 axial; hydrogen bond O9-H···O11 2.02 Å | 0.000
2: H13-N1-C2-C3 -165°; N1-C2-C3-C4 -62°; C6-C8-O9-H23 117°; C6-C8-C10-O11 -125°; C2 on C3 equatorial; Cl7 on C6 equatorial; O9 on C8 equatorial; C10 on C8 axial; hydrogen bond O9-H···O11 2.02 Å | 0.005
3: H13-N1-C2-C3 72°; N1-C2-C3-C4 -174°; C6-C8-O9-H23 119°; C6-C8-C10-O11 -125°; C2 on C3 equatorial; Cl7 on C6 equatorial; O9 on C8 equatorial; C10 on C8 axial; hydrogen bond O9-H···O11 2.01 Å | 0.007
4: H13-N1-C2-C3 -62°; N1-C2-C3-C4 -175°; C6-C8-O9-H23 117°; C6-C8-C10-O11 -125°; C2 on C3 equatorial; Cl7 on C6 equatorial; O9 on C8 equatorial; C10 on C8 axial; hydrogen bond O9-H···O11 2.02 Å | 0.019
5: H13-N1-C2-C3 163°; N1-C2-C3-C4 -177°; C6-C8-O9-H23 51°; C6-C8-C10-O11 35°; C2 on C3 equatorial; Cl7 on C6 equatorial; O9 on C8 equatorial; C10 on C8 axial | 0.044

**NC[C@@H]1CC[C@H](Cl)[C@@](O)(C=O)C1**

1: H13-N1-C2-C3 158°; N1-C2-C3-C4 173°; C6-C8-O9-H23 109°; C6-C8-C10-O11 -123°; C2 on C3 axial; Cl7 on C6 equatorial; O9 on C8 axial; C10 on C8 equatorial; hydrogen bond O9-H···O11 2.04 Å | 0.000
2: H13-N1-C2-C3 60°; N1-C2-C3-C4 155°; C6-C8-O9-H23 -132°; C6-C8-C10-O11 65°; C2 on C3 axial; Cl7 on C6 equatorial; O9 on C8 axial; C10 on C8 equatorial; hydrogen bond O9-H···N1 1.93 Å | 0.023
3: H13-N1-C2-C3 160°; N1-C2-C3-C4 170°; C6-C8-O9-H23 47°; C6-C8-C10-O11 45°; C2 on C3 axial; Cl7 on C6 equatorial; O9 on C8 axial; C10 on C8 equatorial | 0.033
4: H13-N1-C2-C3 -171°; N1-C2-C3-C4 -174°; C6-C8-O9-H23 -55°; C6-C8-C10-O11 20°; C2 on C3 equatorial; Cl7 on C6 axial; O9 on C8 equatorial; C10 on C8 axial | 0.046
5: H13-N1-C2-C3 -163°; N1-C2-C3-C4 63°; C6-C8-O9-H23 -51°; C6-C8-C10-O11 18°; C2 on C3 equatorial; Cl7 on C6 axial; O9 on C8 equatorial; C10 on C8 axial | 0.085

**NC[C@@H]1CC[C@@H](Cl)Oc2[nH]cnc2C1**

1: H15-N1-C2-C3 -71°; N1-C2-C3-C4 -64° | 0.000
2: H15-N1-C2-C3 54°; N1-C2-C3-C4 -173° | 0.030
3: H15-N1-C2-C3 -169°; N1-C2-C3-C4 61° | 0.032
4: H15-N1-C2-C3 -75°; N1-C2-C3-C4 62° | 0.048
5: H15-N1-C2-C3 60°; N1-C2-C3-C4 63° | 0.056